Geometry of CS(=O)(=O)c1cc2ccc(CO)cc2o1, C10H10O4S, calculated (isolated molecules, Å, at the energy minimum)

Rotational constants (GHz): 1.769, 0.241, 0.225

25
CS(=O)(=O)c1cc2ccc(CO)cc2o1
H 2.811 3.108 -0.159
C 0.258 -0.852 0.718
H 4.043 1.855 -0.294
C -1.800 -0.879 -0.107
C 3.229 2.223 0.329
H 3.415 -0.103 1.649
C 0.923 1.350 -0.138
H -1.164 -2.604 1.029
O -3.742 -2.515 -0.044
C 2.442 -0.008 1.186
C -0.946 -1.634 0.621
H -2.743 -2.111 -2.607
O -4.264 -0.085 -0.196
H -3.015 -0.335 -2.688
C 0.003 0.322 0.009
O -1.264 0.316 -0.500
H 3.141 2.858 2.163
H 1.741 -1.913 1.885
C 1.510 -1.018 1.325
H -4.407 -1.453 -2.650
C 2.162 1.167 0.460
C -3.386 -1.285 -2.315
O 3.831 2.556 1.569
H 0.682 2.249 -0.689
S -3.460 -1.210 -0.556